Distorted molecules, computed positions (Å), displacements from the relaxed shape (Å), forces (eV/Å, ±0.009) and work on the way back, half of force times distance (eV). Atoms in the order of the SMILES, hydrogens last

# CN(C)/C=C/c1cccc(-c2cccs2)c1

31
positions, displacements, forces, work
C 3.368 -0.142 2.939 -0.091 0.031 0.125 8.335 -2.835 -5.005 0.736
N 3.427 0.116 1.365 0.089 0.029 -0.029 -3.821 -0.037 4.497 0.236
C 4.521 -0.350 0.631 0.040 -0.033 0.021 0.235 1.997 -1.274 0.042
C 2.146 -0.062 0.907 0.055 0.053 0.062 2.453 -2.449 -9.847 0.303
C 1.788 -0.469 -0.562 -0.029 0.057 -0.154 3.433 1.133 5.369 0.431
C 0.370 -0.641 -1.033 -0.095 -0.030 -0.072 6.215 5.638 8.370 0.681
C 0.365 -1.375 -1.985 0.130 0.031 0.104 -5.669 -9.538 -13.825 1.235
C -1.084 -1.602 -2.602 -0.044 -0.078 0.028 0.358 0.687 -0.973 0.048
C -2.180 -0.836 -2.127 -0.067 0.019 -0.070 2.691 -2.469 0.246 0.122
C -1.916 -0.153 -0.936 -0.010 -0.117 0.007 -6.209 3.281 -1.211 0.165
C -3.108 0.889 -0.355 -0.079 0.186 0.003 17.921 -9.241 1.769 1.565
C -4.071 1.130 -0.937 0.098 -0.022 0.037 -17.372 5.837 -12.088 1.139
C -5.036 1.853 -0.128 0.013 0.017 -0.032 1.391 -0.629 2.344 0.034
C -4.555 1.856 1.213 0.012 -0.040 0.032 -2.641 1.801 -0.346 0.057
S -2.982 1.078 1.179 0.068 -0.040 -0.138 -0.803 1.862 6.955 0.544
C -0.712 -0.016 -0.520 -0.092 -0.100 -0.104 2.626 4.133 6.450 0.663
H 3.528 -1.244 3.132 0.002 0.000 0.094 -0.300 0.997 -0.281 0.014
H 4.306 0.362 3.272 -0.045 0.043 0.074 -0.871 -0.328 0.210 -0.020
H 2.600 0.160 3.421 0.009 -0.073 0.091 -5.404 2.437 2.460 0.001
H 4.460 0.293 -0.294 0.007 0.119 0.068 0.178 -1.371 0.236 0.073
H 5.382 0.078 1.105 -0.006 0.091 -0.020 0.863 -0.536 0.416 0.031
H 4.534 -1.419 0.474 0.021 -0.016 0.024 0.239 -0.312 -0.270 -0.002
H 1.368 0.100 1.476 0.087 -0.021 -0.049 -3.549 1.059 3.243 0.245
H 2.731 -0.867 -1.197 0.111 -0.028 -0.133 -2.714 1.033 1.283 0.250
H 1.128 -1.911 -2.633 0.065 0.029 -0.097 -0.603 0.973 1.649 0.085
H -1.329 -2.222 -3.559 -0.130 -0.070 -0.064 1.052 0.965 1.889 0.163
H -3.164 -0.970 -2.482 -0.057 0.002 -0.018 -0.783 -0.012 -0.570 -0.027
H -4.367 1.072 -2.097 -0.012 0.054 -0.067 1.192 -0.349 2.706 0.107
H -5.931 2.301 -0.513 0.059 0.031 -0.116 -0.262 0.073 0.202 0.018
H -5.171 2.422 2.088 -0.148 0.072 0.043 2.151 -1.713 -1.994 0.264
H -0.528 0.754 0.436 -0.070 -0.011 0.026 -0.327 -2.085 -2.607 0.011

Sum of the work: 9.214 eV. Energy above the relaxed shape: 9.146 eV

# C=CC[C@H]1C(=O)N[C@@H]1CCl

20
positions, displacements, forces, work
C -1.972 -0.005 -2.132 0.087 -0.003 -0.106 -1.165 1.035 2.378 0.178
C -1.998 0.445 -0.683 -0.043 0.023 0.085 0.469 -5.881 -11.320 0.559
C -1.510 -0.492 0.193 -0.039 -0.071 -0.176 -1.929 14.197 9.545 1.306
C -0.241 0.244 0.937 -0.092 0.150 0.023 1.477 -8.330 -3.011 0.727
C 0.390 -0.955 1.903 -0.156 -0.140 -0.041 2.481 3.765 3.933 0.538
O 0.180 -1.220 3.162 -0.075 0.052 0.145 0.794 0.257 -6.348 0.483
N 1.649 -0.861 1.111 0.003 0.081 -0.027 -0.016 -4.380 4.039 0.232
C 1.261 -0.235 -0.067 0.154 -0.086 -0.103 -0.613 6.349 7.059 0.684
C 2.088 0.976 -0.262 0.177 -0.097 0.053 -1.888 4.155 -4.161 0.479
Cl 3.691 0.637 -1.053 0.202 0.041 -0.047 -0.670 0.059 0.368 0.075
H -1.775 -1.123 -2.472 0.041 -0.100 -0.179 -0.218 2.479 1.228 0.238
H -2.375 0.643 -2.996 0.022 -0.007 -0.179 0.798 -0.899 1.671 0.138
H -2.225 1.362 -0.445 -0.016 -0.089 0.087 -1.219 4.641 1.239 0.143
H -1.338 -1.349 0.085 0.012 0.106 0.044 2.389 -12.367 -2.572 0.698
H -2.245 -0.351 1.130 -0.047 0.072 -0.054 1.142 -1.054 -1.460 0.025
H -0.294 1.205 1.273 -0.059 0.080 0.011 -0.253 2.405 0.956 -0.109
H 2.566 -1.403 1.290 0.097 0.113 0.081 -2.184 0.928 -0.585 0.077
H 0.915 -0.728 -0.812 0.018 0.008 0.047 -1.658 -3.230 -5.163 0.149
H 1.335 1.822 -1.115 -0.065 0.150 -0.052 2.347 -2.646 1.939 0.325
H 2.251 1.774 0.491 0.131 0.103 -0.077 -0.084 -1.487 0.263 0.092

Sum of the work: 7.038 eV. Energy above the relaxed shape: 7.531 eV

# O=C/C=C(/CC(=O)O)C1CC1

21
positions, displacements, forces, work
O -0.412 3.038 2.500 -0.068 -0.011 0.012 0.504 -0.486 -1.425 0.023
C -0.022 2.243 1.618 -0.072 -0.009 -0.043 6.330 8.335 3.297 0.336
C -0.654 1.146 1.400 0.055 0.102 0.088 0.794 -3.447 -3.126 0.292
C -0.361 0.243 0.555 -0.021 0.097 0.172 2.613 -5.397 -7.014 0.892
C -1.116 -1.087 0.235 0.042 0.012 0.042 -1.717 -0.726 -1.355 0.069
C -0.460 -2.476 0.467 -0.064 -0.123 -0.075 11.122 9.614 5.826 1.166
O 0.777 -2.495 1.046 0.054 -0.087 0.068 -5.848 -0.688 -3.207 0.237
O -1.171 -3.402 0.303 -0.027 0.048 -0.005 -3.732 -9.605 -1.220 0.177
C 0.733 0.297 -0.463 -0.125 0.022 0.032 6.716 -0.901 1.837 0.400
C 1.262 1.544 -1.186 0.108 0.020 0.086 -4.309 -0.359 -0.307 0.249
C 0.663 0.354 -1.949 -0.004 0.057 0.041 0.672 -1.275 -0.848 0.055
H 1.104 2.397 1.169 0.090 -0.003 0.015 -2.715 -0.245 0.687 0.117
H -1.461 0.901 1.781 0.145 0.013 -0.118 -7.549 -1.184 4.839 0.840
H -2.039 -1.047 0.849 0.021 0.035 0.045 0.157 -0.513 -0.520 0.019
H -1.457 -1.320 -0.947 0.023 -0.120 -0.102 0.689 1.656 2.884 0.239
H -0.640 -4.273 0.519 -0.036 -0.065 -0.048 -1.311 2.194 -0.437 0.037
H 1.775 -0.278 -0.038 0.065 0.018 0.112 -3.228 1.045 -1.027 0.153
H 2.283 1.759 -1.364 0.095 -0.052 0.025 0.584 0.222 0.230 -0.025
H 0.478 2.317 -1.090 0.019 -0.029 0.096 1.243 0.245 -0.266 0.005
H 1.353 -0.185 -2.679 -0.011 0.073 -0.082 -0.797 0.357 1.648 0.050
H -0.360 0.204 -2.263 -0.013 -0.120 0.101 -0.216 1.156 -0.498 0.093

Sum of the work: 5.424 eV. Energy above the relaxed shape: 5.364 eV

# C=CC(=C)/C=C\C(F)F

17
positions, displacements, forces, work
C -0.275 -2.379 1.247 0.000 0.000 0.000 0.009 0.000 -0.015 0.000
C 0.452 -1.941 0.213 0.000 0.000 0.000 -0.008 -0.019 0.019 0.000
C 0.222 -0.678 -0.492 0.000 0.000 0.000 0.002 -0.002 0.028 0.000
C 1.080 -0.260 -1.439 0.000 0.000 0.000 0.023 0.004 0.029 0.000
C -0.994 0.089 -0.168 0.000 0.000 0.000 0.180 -0.055 0.022 0.000
C -1.047 1.396 0.105 0.000 0.000 0.000 -0.131 0.690 0.559 0.000
C 0.144 2.281 0.196 0.000 0.000 0.000 -0.446 1.937 1.202 0.000
F 0.282 3.020 -0.945 0.000 0.000 0.000 -0.149 -0.073 1.125 0.000
F -0.066 3.349 1.412 -0.034 0.178 0.202 0.564 -3.004 -3.390 0.619
H -1.102 -1.807 1.644 0.000 0.000 0.000 -0.003 0.007 0.011 0.000
H -0.049 -3.320 1.724 0.000 0.000 0.000 -0.003 0.007 -0.007 0.000
H 1.285 -2.535 -0.143 0.000 0.000 0.000 -0.004 0.004 -0.005 0.000
H 0.908 0.648 -1.996 0.000 0.000 0.000 -0.004 0.016 -0.029 0.000
H 1.961 -0.842 -1.676 0.000 0.000 0.000 -0.015 0.012 -0.003 0.000
H -1.921 -0.473 -0.149 0.000 0.000 0.000 -0.005 0.050 -0.033 0.000
H -1.994 1.880 0.303 0.000 0.000 0.000 0.010 -0.026 -0.035 0.000
H 1.078 1.750 0.363 0.000 0.000 0.000 -0.019 0.453 0.519 0.000

Sum of the work: 0.619 eV. Energy above the relaxed shape: 0.809 eV

# C=CCC[C@](N)(C#N)CN

23
positions, displacements, forces, work
C 2.113 2.838 0.945 0.000 0.000 0.000 -0.001 -0.015 -0.004 0.000
C 1.155 1.970 1.263 0.000 0.000 0.000 -0.005 0.011 -0.017 0.000
C 0.301 1.257 0.261 0.000 0.000 0.000 0.006 -0.018 -0.004 0.000
C 0.508 -0.255 0.333 0.000 0.000 0.000 0.029 0.004 0.000 0.000
C -0.270 -1.056 -0.712 0.000 0.000 0.000 -0.042 -0.019 0.016 0.000
N -0.008 -2.475 -0.486 0.000 0.000 0.000 0.025 0.012 0.016 0.000
C 0.160 -0.627 -2.064 0.000 0.000 0.000 -0.001 0.001 0.002 0.000
N 0.488 -0.311 -3.128 0.000 0.000 0.000 -0.002 0.002 -0.009 0.000
C -1.799 -0.846 -0.619 0.000 0.000 0.000 -0.063 0.144 -0.059 0.000
N -2.381 -1.156 0.668 0.000 0.000 0.000 -2.429 6.969 -2.462 0.000
H 2.711 3.319 1.705 0.000 0.000 0.000 0.007 0.009 0.010 0.000
H 2.322 3.088 -0.087 0.000 0.000 0.000 0.000 0.005 -0.005 0.000
H 0.974 1.739 2.307 0.000 0.000 0.000 -0.005 -0.007 0.019 0.000
H -0.750 1.491 0.450 0.000 0.000 0.000 -0.009 0.003 0.004 0.000
H 0.535 1.617 -0.742 0.000 0.000 0.000 0.003 0.006 0.000 0.000
H 1.572 -0.473 0.210 0.000 0.000 0.000 -0.016 0.003 0.006 0.000
H 0.217 -0.637 1.313 0.000 0.000 0.000 0.007 0.002 0.001 0.000
H -0.377 -3.030 -1.248 0.000 0.000 0.000 -0.006 0.001 0.004 0.000
H 0.989 -2.649 -0.447 0.000 0.000 0.000 -0.016 -0.002 -0.003 0.000
H -2.042 0.181 -0.889 0.000 0.000 0.000 0.009 -0.034 -0.023 0.000
H -2.259 -1.484 -1.378 0.000 0.000 0.000 -0.004 0.000 -0.001 0.000
H -2.130 -0.460 1.357 0.000 0.000 0.000 -0.098 0.067 -0.081 0.000
H -2.071 -1.939 0.956 -0.043 0.107 -0.039 2.610 -7.143 2.592 0.489

Sum of the work: 0.489 eV. Energy above the relaxed shape: 0.429 eV